**Bonds broken and formed, calculated (isolated molecules, 298.15 K, bond dissociation enthalpies in kJ/mol, machine-learned potential, ±2 kJ/mol)**

CCCNC(=O)C(N)C(=O)OC + OO (hydrogen peroxide) -> CCCNC(=O)C(N)C(=O)O + COO (methyl hydroperoxide): ΔH -34.4 kJ/mol
  broken: C-O in CCCNC(=O)C(N)C(=O)OC 420.9, O-O in OO (hydrogen peroxide) 209.5
  formed: C-O in CCCNC(=O)C(N)C(=O)O 480.5, O-O in COO (methyl hydroperoxide) 184.3